Geometry, calculated (gas phase, Å, at the energy minimum)

C=C[C@@H](CF)O/C=C/CC(=O)O, C8H11FO3

23
C=C[C@@H](CF)O/C=C/CC(=O)O C8H11FO3
O -1.4562 1.9415 2.4215
H -1.6242 2.8884 2.5044
C -0.1740 0.3156 -1.8754
H -0.5899 -1.5358 -0.8805
H 1.2291 0.2109 3.1066
C 0.5619 -1.9526 -2.6030
H 0.6189 0.9192 -2.2979
C 1.2730 -0.5614 0.6471
O 0.5223 2.6487 3.1988
O 1.3996 -1.0259 -0.6199
H -0.3363 -2.1344 -3.1920
H -0.7979 -0.1553 0.7933
H 0.9819 -2.8926 -2.2485
H -0.4577 -0.2779 3.3287
C -0.1775 1.7499 2.8159
H -1.6852 1.7495 -2.1784
H -2.2180 0.1717 -1.3809
C -1.4224 0.7697 -1.8082
H 2.2376 -0.5477 1.1365
C 0.2240 0.3022 2.7033
F 1.4971 -1.3497 -3.4225
C 0.2298 -1.0582 -1.4301
C 0.1640 -0.1757 1.2813

Rotational constants (GHz): 1.890, 0.400, 0.359

FC(F)(F)CCCCc1ccccc1, C11H13F3

27
FC(F)(F)CCCCc1ccccc1 C11H13F3
C 0.9094 -0.9774 1.3340
H -3.9132 1.2640 2.2058
H -3.7510 -0.9112 1.0359
C 1.7195 0.3365 -2.2365
H 0.7931 -2.0331 1.0801
H -0.0552 0.0465 -1.0607
C -2.9480 0.8085 2.0370
C 1.0652 0.2196 -3.5831
H 1.8118 1.4006 -2.0186
C -1.6114 -0.9972 1.1656
C -0.4433 -0.3744 1.6014
F 0.9415 -1.0578 -3.9718
H 1.5132 -0.9320 2.2419
C 1.6583 -0.2675 0.2030
H 2.7252 -0.0717 -2.3370
F -0.1640 0.7521 -3.5946
H 1.7840 0.7870 0.4630
H -1.8526 2.3863 2.9968
C 0.9465 -0.3776 -1.1378
H -1.5462 -1.9490 0.6537
H 2.6612 -0.6931 0.1176
C -0.5494 0.8507 2.2624
H 0.3482 1.3452 2.6135
C -1.7892 1.4392 2.4797
F 1.7747 0.8493 -4.5297
C -2.8560 -0.4125 1.3803
H 0.8277 -1.4307 -1.4017

Rotational constants (GHz): 1.273, 0.288, 0.268

NCc1cscc1N, C5H8N2S

16
NCc1cscc1N C5H8N2S
H -1.9447 1.8385 0.7952
H -0.3682 -0.4267 -1.9814
C 0.6482 1.7781 1.3115
H 2.7067 -0.7118 -0.0637
H -0.8025 -2.2493 0.2573
N -1.1252 -1.6785 -0.5134
H 0.7922 -1.6629 -1.4975
C 0.6248 -0.0315 -0.1492
S 2.2753 1.2290 1.3480
C 0.0170 -0.9861 -1.1265
H -1.9537 0.3537 0.0310
N -1.4660 1.2326 0.1497
H -1.5568 -2.3017 -1.1831
C -0.1239 1.0216 0.4728
C 1.9304 -0.0333 0.2495
H 0.3462 2.6282 1.8998

Rotational constants (GHz): 3.218, 1.337, 1.000

CCO[C@@H]1CN[C@H]1/N=N/c1ccc(C#N)cc1CCO, C14H18N4O2

38
CCO[C@@H]1CN[C@H]1/N=N/c1ccc(C#N)cc1CCO C14H18N4O2
H -1.2611 -0.0962 -4.6140
H -0.6942 1.1259 -3.4716
C 1.7707 -1.2425 -1.4709
H -2.0675 2.8144 2.7434
N -1.9959 2.7201 6.2027
C -0.5648 -0.0819 1.8716
H -0.7811 -1.1292 -2.4051
H 3.5460 -2.4871 -2.1181
C -0.6405 0.1318 4.2647
H 0.4029 0.5005 -4.7062
H 0.2250 -1.5376 3.2225
H 0.0403 -2.5167 -0.9560
O 0.8765 1.7749 -0.3373
C -0.4055 0.2353 -4.0283
C 2.4761 -2.5329 -1.9335
C -0.2776 -0.5855 3.1400
C -1.2197 1.1426 1.6985
C 0.9799 -2.1632 -0.5215
O 1.1299 -0.3505 -2.3325
C 0.0317 -0.8564 -3.0828
H -0.4361 -0.2481 5.2547
C -1.2863 1.3622 4.1111
H 1.9682 -2.9985 -2.7815
H -2.3570 2.3732 0.3890
H -0.5968 2.9840 -1.1535
H -1.7155 0.9119 -0.3658
C -1.4878 1.7141 0.3359
H 1.8320 -4.0817 -0.6233
N 2.0905 -3.1053 -0.6180
C -0.3069 2.5278 -0.2015
C -1.5666 1.8605 2.8401
N -0.2490 -0.8015 0.6865
C -1.6774 2.1133 5.2688
H 0.7855 1.1643 -1.0798
H 0.3335 -1.7497 -3.6351
H 2.4568 -0.6434 -0.8758
N 0.7178 -1.5828 0.7877
H -0.0759 3.3340 0.4949

Rotational constants (GHz): 0.670, 0.185, 0.155

CC(=O)O[C@@H](CCCO)P(C)C, C8H17O3P

29
CC(=O)O[C@@H](CCCO)P(C)C C8H17O3P
H 3.7500 2.1608 1.0343
O -0.2934 -0.3992 3.2203
C 2.9538 2.2891 0.3102
H 2.5053 3.2743 0.4275
C -1.1442 0.7820 0.6212
H 1.0895 -1.6510 -2.1749
H -1.8486 1.4193 0.0816
C 0.8316 -0.7710 -2.7664
H -2.6516 0.1794 2.0019
O 1.0006 1.2452 -0.4541
C -0.0763 0.2750 -0.3465
H 0.4968 -0.0727 2.7764
C -1.0200 -1.1646 2.2815
H -2.4363 -0.9672 0.6931
H -1.9449 -1.7600 -2.9154
H -0.3407 -1.7846 1.6882
H -2.7145 -1.0583 -1.4995
P -0.6472 0.0948 -2.1060
H 3.3399 2.2199 -0.7035
H 0.3625 -0.6590 0.0095
C -1.7569 -1.3588 -1.9196
C -1.9004 -0.3086 1.3790
C 1.9013 1.2469 0.5356
H -1.3199 -2.1463 -1.3030
H -1.6542 -1.8433 2.8512
O 1.8586 0.5040 1.4889
H 0.6350 -1.0801 -3.7923
H 1.6769 -0.0851 -2.7770
H -0.6528 1.4190 1.3579

Rotational constants (GHz): 0.824, 0.687, 0.427

CC(=O)N[C@@H](C)CS, C5H11NOS

19
CC(=O)N[C@@H](C)CS C5H11NOS
C 0.5658 -0.5454 0.5562
O -1.5876 -1.5849 -0.8428
C -1.0746 -0.5598 -1.2585
H 0.2924 0.9167 -0.9413
H 0.8871 1.8805 2.4834
H 2.6024 -0.6274 -0.1395
H 2.4384 -0.5698 1.6200
H -2.5461 0.6981 -2.1259
H 0.4476 -1.6280 0.5042
H 0.0854 -0.5358 2.6697
H -1.8901 -0.5154 -3.2169
C 2.0355 -0.1923 0.6808
N 0.0413 -0.0240 -0.6906
H -0.9385 0.9359 -2.8324
S -0.3353 1.7246 1.9653
H 2.1782 0.8888 0.6609
C -1.6318 0.1963 -2.4382
C -0.2684 -0.0756 1.7489
H -1.3019 -0.3826 1.5967

Rotational constants (GHz): 2.406, 1.029, 0.902